Reaction enthalpies from bond strengths, computed (isolated molecules, 298.15 K, bond dissociation enthalpies in kcal/mol, ±0.6 kcal/mol)

O=CC1CC(C2CC2)C(=O)O1 + hydrogen bromide (Br) → O=C1OC(Br)CC1C1CC1 + formaldehyde (C=O); broken C-C in O=CC1CC(C2CC2)C(=O)O1 79.6, Br-H in hydrogen bromide (Br) 87.2; formed C-Br in O=C1OC(Br)CC1C1CC1 69.1, C-H in formaldehyde (C=O) 88.1; ΔH 166.8 - 157.2 = 9.6 kcal/mol

COOc1ncccc1C(=O)OC + hydrogen bromide (Br) → bromomethane (CBr) + COC(=O)c1cccnc1OO; broken C-O in COOc1ncccc1C(=O)OC 71.6, Br-H in hydrogen bromide (Br) 87.2; formed C-Br in bromomethane (CBr) 70.2, O-H in COC(=O)c1cccnc1OO 94.2; ΔH 158.8 - 164.4 = -5.6 kcal/mol